Computed conformers (isolated molecules, atoms numbered as in the SMILES, hydrogens last, machine-learned potential, ±0.4 kJ/mol)

**CP(C)[C@H]1CN[C@@H]2CC[C@H](S(C)(=O)=O)C[C@H]21**

conformer: shape | ΔE (kJ/mol)
- 1: C1-P2-C4-C5 163°; C9-C10-S11-C12 67°; N6 on C7 equatorial; S11 on C10 axial; C4 on C16 equatorial | 0.00
- 2: C1-P2-C4-C5 63°; C9-C10-S11-C12 167°; N6 on C7 equatorial; S11 on C10 axial; C4 on C16 equatorial | 1.55
- 3: C1-P2-C4-C5 -46°; C9-C10-S11-C12 171°; N6 on C7 equatorial; S11 on C10 axial; C4 on C16 equatorial | 5.95
- 4: C1-P2-C4-C5 55°; C9-C10-S11-C12 68°; N6 on C7 equatorial; S11 on C10 axial; C4 on C16 equatorial | 6.58

**CP(C)[C@H]1CN[C@H]2CCC[C@]21OC(=O)[C@H]1CC[C@H](CO)[C@H]1[N+](=O)[O-]**

- 1: C1-P2-C4-C5 71°; C10-C11-O12-C13 -166°; C11-O12-C13-O14 -4°; O12-C13-C15-C16 -166°; C17-C18-C19-O20 59° | 0.00
- 2: C1-P2-C4-C5 74°; C10-C11-O12-C13 -168°; C11-O12-C13-O14 5°; O12-C13-C15-C16 27°; C17-C18-C19-O20 178° | 4.00
- 3: C1-P2-C4-C5 70°; C10-C11-O12-C13 70°; C11-O12-C13-O14 -4°; O12-C13-C15-C16 -166°; C17-C18-C19-O20 177° | 7.72
- 4: C1-P2-C4-C5 171°; C10-C11-O12-C13 -59°; C11-O12-C13-O14 -1°; O12-C13-C15-C16 154°; C17-C18-C19-O20 -171° | 8.16
- 5: C1-P2-C4-C5 68°; C10-C11-O12-C13 -165°; C11-O12-C13-O14 -9°; O12-C13-C15-C16 -76°; C17-C18-C19-O20 -163°; hydrogen bond O20-H···O24 2.15 Å | 9.67

**CP(C)[C@H]1CN[C@H]2CCC[C@]21OC(=O)[C@@H]1CC[C@@H](CO)[C@H]1[N+](=O)[O-]**

- 1: C1-P2-C4-C5 78°; C10-C11-O12-C13 -174°; C11-O12-C13-O14 13°; O12-C13-C15-C16 -170°; C17-C18-C19-O20 178°; hydrogen bond O20-H···O23 2.23 Å | 0.00
- 2: C1-P2-C4-C5 79°; C10-C11-O12-C13 -169°; C11-O12-C13-O14 1°; O12-C13-C15-C16 -64°; C17-C18-C19-O20 -63° | 16.66
- 3: C1-P2-C4-C5 69°; C10-C11-O12-C13 -65°; C11-O12-C13-O14 -3°; O12-C13-C15-C16 4°; C17-C18-C19-O20 48°; hydrogen bond O20-H···O23 2.13 Å | 16.69
- 4: C1-P2-C4-C5 -72°; C10-C11-O12-C13 -168°; C11-O12-C13-O14 2°; O12-C13-C15-C16 -80°; C17-C18-C19-O20 64° | 18.56
- 5: C1-P2-C4-C5 172°; C10-C11-O12-C13 -173°; C11-O12-C13-O14 -2°; O12-C13-C15-C16 -70°; C17-C18-C19-O20 -64° | 19.24

**CP(C)[C@H]1CN[C@@H]2CCC[C@]21OC(=O)[C@H]1CC[C@H](CO)[C@H]1[N+](=O)[O-]**

- 1: C1-P2-C4-C5 165°; C10-C11-O12-C13 72°; C11-O12-C13-O14 0°; O12-C13-C15-C16 161°; C17-C18-C19-O20 60° | 0.00
- 2: C1-P2-C4-C5 66°; C10-C11-O12-C13 71°; C11-O12-C13-O14 5°; O12-C13-C15-C16 17°; C17-C18-C19-O20 -62° | 3.41
- 3: C1-P2-C4-C5 65°; C10-C11-O12-C13 76°; C11-O12-C13-O14 -2°; O12-C13-C15-C16 -76°; C17-C18-C19-O20 157°; hydrogen bond O20-H···O24 1.94 Å | 5.48
- 4: C1-P2-C4-C5 -72°; C10-C11-O12-C13 73°; C11-O12-C13-O14 -3°; O12-C13-C15-C16 -166°; C17-C18-C19-O20 62° | 11.79

**CP(C)[C@H]1CN[C@@H]2CCC[C@]21OC(=O)[C@H]1CC[C@@H](CO)[C@H]1[N+](=O)[O-]**

- 1: C1-P2-C4-C5 165°; C10-C11-O12-C13 74°; C11-O12-C13-O14 -3°; O12-C13-C15-C16 -159°; C17-C18-C19-O20 -175° | 0.00
- 2: C1-P2-C4-C5 166°; C10-C11-O12-C13 70°; C11-O12-C13-O14 7°; O12-C13-C15-C16 25°; C17-C18-C19-O20 -61° | 8.04
- 3: C1-P2-C4-C5 66°; C10-C11-O12-C13 71°; C11-O12-C13-O14 5°; O12-C13-C15-C16 26°; C17-C18-C19-O20 48°; hydrogen bond O20-H···O24 2.14 Å | 9.63
- 4: C1-P2-C4-C5 66°; C10-C11-O12-C13 70°; C11-O12-C13-O14 5°; O12-C13-C15-C16 15°; C17-C18-C19-O20 -65° | 11.80

**CP(C)[C@H]1CN[C@H]2CCCC[C@H]12**

- 1: C1-P2-C4-C5 171°; N6 on C7 equatorial; C4 on C12 equatorial | 0.00
- 2: C1-P2-C4-C5 52°; N6 on C7 equatorial; C4 on C12 equatorial | 3.39
- 3: C1-P2-C4-C5 -167°; N6 on C7 equatorial; C4 on C12 equatorial | 5.10
- 4: C1-P2-C4-C5 175° | 21.76
- 5: C1-P2-C4-C5 52° | 27.02